Effects of one substituent (computed, isolated molecules, 298.15 K, ±0.6 kcal/mol)

Bond dissociation enthalpy

substituent: molecule; product; bond dissociation enthalpy (kcal/mol)
acetoxy: CC(=O)OCC(=O)OCC(F)(F)F; CC(=O)OC[C]=O + [O]CC(F)(F)F; 99.7
4-aminophenyl: Nc1ccc(CC(=O)OCC(F)(F)F)cc1; Nc1ccc(C[C]=O)cc1 + [O]CC(F)(F)F; 100.0
acetamido: CC(=O)NCC(=O)OCC(F)(F)F; CC(=O)NC[C]=O + [O]CC(F)(F)F; 100.6
aminomethyl: NCCC(=O)OCC(F)(F)F; NCC[C]=O + [O]CC(F)(F)F; 100.5
ethyl: CCCC(=O)OCC(F)(F)F; CCC[C]=O + [O]CC(F)(F)F; 100.1
ethynyl: C#CCC(=O)OCC(F)(F)F; C#CC[C]=O + [O]CC(F)(F)F; 99.4
isopropyl: CC(C)CC(=O)OCC(F)(F)F; CC(C)C[C]=O + [O]CC(F)(F)F; 100.1
fluoro: O=C(CF)OCC(F)(F)F; O=[C]CF + [O]CC(F)(F)F; 98.7
nitro: O=C(C[N+](=O)[O-])OCC(F)(F)F; O=[C]C[N+](=O)[O-] + [O]CC(F)(F)F; 98.8
mercapto: O=C(CS)OCC(F)(F)F; O=[C]CS + [O]CC(F)(F)F; 98.7
methyl: CCC(=O)OCC(F)(F)F; CC[C]=O + [O]CC(F)(F)F; 100.1
methylthio: CSCC(=O)OCC(F)(F)F; CSC[C]=O + [O]CC(F)(F)F; 99.1
dimethylamino: CN(C)CC(=O)OCC(F)(F)F; CN(C)C[C]=O + [O]CC(F)(F)F; 97.7
H: CC(=O)OCC(F)(F)F; C[C]=O + [O]CC(F)(F)F; 99.9
amino: NCC(=O)OCC(F)(F)F; NC[C]=O + [O]CC(F)(F)F; 99.2
bromo: O=C(CBr)OCC(F)(F)F; O=[C]CBr + [O]CC(F)(F)F; 97.0
methoxycarbonyl: COC(=O)CC(=O)OCC(F)(F)F; COC(=O)C[C]=O + [O]CC(F)(F)F; 99.9
chloro: O=C(CCl)OCC(F)(F)F; O=[C]CCl + [O]CC(F)(F)F; 97.6
cyclopropyl: O=C(CC1CC1)OCC(F)(F)F; O=[C]CC1CC1 + [O]CC(F)(F)F; 99.9
methoxy: COCC(=O)OCC(F)(F)F; COC[C]=O + [O]CC(F)(F)F; 98.7
methylsulfonyl: CS(=O)(=O)CC(=O)OCC(F)(F)F; CS(=O)(=O)C[C]=O + [O]CC(F)(F)F; 100.7
hydroxy: O=C(CO)OCC(F)(F)F; O=[C]CO + [O]CC(F)(F)F; 100.6
azidocarbonyl: [N-]=[N+]=NC(=O)CC(=O)OCC(F)(F)F; [N-]=[N+]=NC(=O)C[C]=O + [O]CC(F)(F)F; 99.7
formyl: O=CCC(=O)OCC(F)(F)F; O=[C]CC=O + [O]CC(F)(F)F; 99.6
benzyl: O=C(CCc1ccccc1)OCC(F)(F)F; O=[C]CCc1ccccc1 + [O]CC(F)(F)F; 100.1
hydroxymethyl: O=C(CCO)OCC(F)(F)F; O=[C]CCO + [O]CC(F)(F)F; 100.7
phenyl: O=C(Cc1ccccc1)OCC(F)(F)F; O=[C]Cc1ccccc1 + [O]CC(F)(F)F; 99.9
cyano: N#CCC(=O)OCC(F)(F)F; N#CC[C]=O + [O]CC(F)(F)F; 99.6
trifluoromethyl: O=C(CC(F)(F)F)OCC(F)(F)F; O=[C]CC(F)(F)F + [O]CC(F)(F)F; 99.3
carbamoyl: NC(=O)CC(=O)OCC(F)(F)F; NC(=O)C[C]=O + [O]CC(F)(F)F; 100.2
phosphonooxy: O=C(COP(=O)(O)O)OCC(F)(F)F; O=[C]COP(=O)(O)O + [O]CC(F)(F)F; 101.4
vinyl: C=CCC(=O)OCC(F)(F)F; C=CC[C]=O + [O]CC(F)(F)F; 99.7
dimethoxyphosphoryl: COP(=O)(CC(=O)OCC(F)(F)F)OC; COP(=O)(C[C]=O)OC + [O]CC(F)(F)F; 100.5
acetyl: CC(=O)CC(=O)OCC(F)(F)F; CC(=O)C[C]=O + [O]CC(F)(F)F; 99.6
tert-butyl: CC(C)(C)CC(=O)OCC(F)(F)F; CC(C)(C)C[C]=O + [O]CC(F)(F)F; 99.5
methylsulfinyl: CS(=O)CC(=O)OCC(F)(F)F; CS(=O)C[C]=O + [O]CC(F)(F)F; 99.6
nitroamino: O=C(CN[N+](=O)[O-])OCC(F)(F)F; O=[C]CN[N+](=O)[O-] + [O]CC(F)(F)F; 100.6
carboxy: O=C(O)CC(=O)OCC(F)(F)F; O=[C]CC(=O)O + [O]CC(F)(F)F; 100.0

cyclobutyl: CC#CCC(N)(O)C1CCC1; CC#CC[C](N)C1CCC1 + [OH]; 96.4
fluoro: CC#CCC(N)(O)F; CC#CC[C](N)F + [OH]; 104.6
H: CC#CCC(N)O; CC#CC[CH]N + [OH]; 95.8
cyclopropyl: CC#CCC(N)(O)C1CC1; CC#CC[C](N)C1CC1 + [OH]; 95.5
methoxy: CC#CCC(N)(O)OC; CC#CC[C](N)OC + [OH]; 100.7
methylthio: CC#CCC(N)(O)SC; CC#CC[C](N)SC + [OH]; 91.8
4-chlorophenyl: CC#CCC(N)(O)c1ccc(Cl)cc1; CC#CC[C](N)c1ccc(Cl)cc1 + [OH]; 85.6

Deprotonation enthalpy

substituent: molecule; product; deprotonation enthalpy (kcal/mol)
aminomethyl: NCCNS(=O)(=O)c1cccc(F)c1; NCC[N-]S(=O)(=O)c1cccc(F)c1; 338.1
carboxy: O=C(O)CNS(=O)(=O)c1cccc(F)c1; O=C(O)C[N-]S(=O)(=O)c1cccc(F)c1; 326.4
acetamido: CC(=O)NCNS(=O)(=O)c1cccc(F)c1; CC(=O)NC[N-]S(=O)(=O)c1cccc(F)c1; 333.8
cyclopropyl: O=S(=O)(NCC1CC1)c1cccc(F)c1; O=S(=O)([N-]CC1CC1)c1cccc(F)c1; 339.4
H: CNS(=O)(=O)c1cccc(F)c1; C[N-]S(=O)(=O)c1cccc(F)c1; 340.9
trifluoromethyl: O=S(=O)(NCC(F)(F)F)c1cccc(F)c1; O=S(=O)([N-]CC(F)(F)F)c1cccc(F)c1; 329.9
hydroxymethyl: O=S(=O)(NCCO)c1cccc(F)c1; O=S(=O)([N-]CCO)c1cccc(F)c1; 333.6
carbamoyl: NC(=O)CNS(=O)(=O)c1cccc(F)c1; NC(=O)C[N-]S(=O)(=O)c1cccc(F)c1; 329.5
ethynyl: C#CCNS(=O)(=O)c1cccc(F)c1; C#CC[N-]S(=O)(=O)c1cccc(F)c1; 336.4
ethyl: CCCNS(=O)(=O)c1cccc(F)c1; CCC[N-]S(=O)(=O)c1cccc(F)c1; 339.6
mercapto: O=S(=O)(NCS)c1cccc(F)c1; O=S(=O)([N-]CS)c1cccc(F)c1; 332.5
methyl: CCNS(=O)(=O)c1cccc(F)c1; CC[N-]S(=O)(=O)c1cccc(F)c1; 340.3
methoxycarbonyl: COC(=O)CNS(=O)(=O)c1cccc(F)c1; COC(=O)C[N-]S(=O)(=O)c1cccc(F)c1; 337.2
methylthio: CSCNS(=O)(=O)c1cccc(F)c1; CSC[N-]S(=O)(=O)c1cccc(F)c1; 334.6
nitro: O=[N+]([O-])CNS(=O)(=O)c1cccc(F)c1; O=[N+]([O-])C[N-]S(=O)(=O)c1cccc(F)c1; 325.9
formyl: O=CCNS(=O)(=O)c1cccc(F)c1; O=CC[N-]S(=O)(=O)c1cccc(F)c1; 332.2
methylsulfonyl: CS(=O)(=O)CNS(=O)(=O)c1cccc(F)c1; CS(=O)(=O)C[N-]S(=O)(=O)c1cccc(F)c1; 324.5
fluoro: O=S(=O)(NCF)c1cccc(F)c1; O=S(=O)([N-]CF)c1cccc(F)c1; 332.7
hydroxy: O=S(=O)(NCO)c1cccc(F)c1; O=S(=O)([N-]CO)c1cccc(F)c1; 334.9
tert-butyl: CC(C)(C)CNS(=O)(=O)c1cccc(F)c1; CC(C)(C)C[N-]S(=O)(=O)c1cccc(F)c1; 338.2
isopropyl: CC(C)CNS(=O)(=O)c1cccc(F)c1; CC(C)C[N-]S(=O)(=O)c1cccc(F)c1; 338.9
methoxy: COCNS(=O)(=O)c1cccc(F)c1; COC[N-]S(=O)(=O)c1cccc(F)c1; 335.8
acetoxy: CC(=O)OCNS(=O)(=O)c1cccc(F)c1; CC(=O)OC[N-]S(=O)(=O)c1cccc(F)c1; 334.9
vinyl: C=CCNS(=O)(=O)c1cccc(F)c1; C=CC[N-]S(=O)(=O)c1cccc(F)c1; 338.2
dimethylamino: CN(C)CNS(=O)(=O)c1cccc(F)c1; CN(C)C[N-]S(=O)(=O)c1cccc(F)c1; 337.6
chloro: O=S(=O)(NCCl)c1cccc(F)c1; O=S(=O)([N-]CCl)c1cccc(F)c1; 328.1
amino: NCNS(=O)(=O)c1cccc(F)c1; NC[N-]S(=O)(=O)c1cccc(F)c1; 337.5
acetyl: CC(=O)CNS(=O)(=O)c1cccc(F)c1; CC(=O)C[N-]S(=O)(=O)c1cccc(F)c1; 334.0
cyano: N#CCNS(=O)(=O)c1cccc(F)c1; N#CC[N-]S(=O)(=O)c1cccc(F)c1; 327.8
phenyl: O=S(=O)(NCc1ccccc1)c1cccc(F)c1; O=S(=O)([N-]Cc1ccccc1)c1cccc(F)c1; 337.2